Bond dissociation enthalpy by substituent (calculated, isolated molecules, 298.15 K, machine-learned potential, ±0.5 kcal/mol)

| substituent | molecule | product | bond dissociation enthalpy (kcal/mol) |
| --- | --- | --- | --- |
| cyclobutyl | O=CC(CCF)C1CCC1 | O=CC([CH]CF)C1CCC1 + [H] | 100.8 |
| carbamoyl | NC(=O)C(C=O)CCF | NC(=O)C([CH]CF)C=O + [H] | 100.8 |
| cyano | N#CC(C=O)CCF | N#CC([CH]CF)C=O + [H] | 101.9 |
| H | O=CCCCF | O=CC[CH]CF + [H] | 100.6 |
| methyl | CC(C=O)CCF | CC([CH]CF)C=O + [H] | 100.4 |
| propynyl | CC#CC(C=O)CCF | CC#CC([CH]CF)C=O + [H] | 101.6 |
| mercapto | O=CC(S)CCF | O=CC(S)[CH]CF + [H] | 99.4 |
| dimethylphosphino | CP(C)C(C=O)CCF | CP(C)C([CH]CF)C=O + [H] | 98.9 |